Computed isomers (gas phase, 298.15 K, from a machine-learned potential, ±0.03 eV):

C10H8FN:

isomer: ΔH relative to the lowest isomer listed (eV)
Cc1ccc2ccc(F)nc2c1: 0.000
Nc1ccc2cccc(F)c2c1: 0.104
N#CC/C=C/c1cccc(F)c1: 1.251
C#C[C@@H]1N[C@H]1c1ccc(F)cc1: 3.367

C16H29NOSi:

C=C[C@@H]1C[C@H]2C[C@@H](NC(C)=O)[C@H]([Si](C)(C)C)CC[C@H]21: 0.000
C=CCC(C)(C)[C@@]12CC[C@](/C=N/O)([Si](C)(C)C)[C@@H]1C2: 2.017